# Computed geometry (isolated molecules, Å, at the energy minimum)

37
C10H20N2O4S
H -3.11 -1.16 1.36
H 1.54 0.73 -1.82
O 0.03 -1.38 -2.10
H -0.76 -1.86 -2.35
H 1.20 1.41 1.11
N -2.57 1.38 -1.05
H -0.79 2.53 0.51
H -3.29 1.32 0.69
C 1.80 0.62 -0.77
O -2.78 -0.34 3.09
H 2.48 -1.79 -1.89
S 3.63 0.72 -0.63
H 1.75 2.63 -0.00
C -1.13 -0.42 -0.20
H -0.86 0.75 -1.92
H -0.06 -2.27 -0.24
C 0.06 -1.28 -0.68
H -2.02 -0.94 -0.58
H 4.70 -1.41 -1.00
C 2.54 -1.72 -0.80
C -1.27 -0.38 1.33
H 4.09 -1.27 0.66
O -3.04 2.06 0.13
H 2.45 -2.72 -0.39
C -0.28 2.08 -0.34
C -1.17 0.96 -0.89
H -0.25 2.84 -1.11
H -0.79 0.51 1.75
O -0.70 -1.54 1.89
C 3.86 -1.08 -0.39
C 1.45 -0.79 -0.29
H -0.88 -1.50 2.83
H -3.19 0.50 3.32
H -2.59 2.13 -1.73
N -2.68 -0.28 1.65
C 1.15 1.72 0.06
H 1.49 -0.79 0.80
SMILES: ON[C@@H](O)[C@@H]1[C@@H](O)[C@H]2CCS[C@@H]2CC[C@@H]1NO

37
C10H20N2O4S
C 1.32 -1.43 -1.51
H -2.76 -0.33 1.23
H 1.55 0.65 -2.07
H 1.05 1.43 0.02
H -1.29 -0.38 -2.21
H -0.76 1.55 -3.38
C -0.78 0.32 -0.26
C 0.72 -1.63 1.69
O -3.82 1.23 1.59
H 2.97 -0.50 -0.54
H -1.05 -0.71 -0.00
C -0.55 0.32 -1.79
H -2.76 1.13 -0.69
H 1.95 -2.00 -2.19
C 0.84 -0.16 -2.22
H 0.27 -1.28 2.61
H 1.47 -3.63 2.18
C 0.47 0.69 0.57
O -1.72 2.54 0.27
H -0.53 3.08 -1.31
H 0.48 -2.09 -1.27
H -0.68 0.93 2.14
H -0.05 -2.12 1.09
C -2.00 1.17 0.10
H 0.80 -0.34 -3.30
S 2.83 -2.68 0.44
O 0.01 2.61 -1.96
H 2.14 -0.07 1.58
C 1.38 -0.49 0.91
H 2.46 -2.29 2.79
N -0.92 1.60 -2.38
H -1.02 2.58 0.94
C 1.84 -2.63 1.96
H -3.61 2.05 2.06
C 2.13 -1.14 -0.26
N -2.53 0.65 1.37
O 0.13 1.35 1.80
SMILES: ON[C@@H](O)[C@@H]1[C@@H](O)[C@H]2CCS[C@H]2CC[C@@H]1NO